# Bond dissociation enthalpies (calculated, gas phase, 298.15 K, some bonds left out, from a machine-learned potential, ±0.6 kcal/mol)

## NCn1nnc(Cl)n1

bond: radicals formed, bond dissociation enthalpy (kcal/mol)
N-H: [NH]Cn1nnc(Cl)n1 + [H] (hydrogen atom), 104.8
C-Cl: NCn1n[c]nn1 + [Cl] (chlorine atom), 101.2
C-N: [CH2]N + ClC1=N[N]N=N1, 94.4
C-H: N[CH]n1nnc(Cl)n1 + [H] (hydrogen atom), 89.4
C-N: [NH2] (amino radical) + [CH2]n1nnc(Cl)n1, 84.7

## CC(=O)Nc1cc(Cl)cnn1

C-H: CC(=O)Nc1[c]c(Cl)cnn1 + [H] (hydrogen atom), 114.3
C-N: CC([NH])=O + Clc1c[c]nnc1, 112.4
C-H: CC(=O)Nc1cc(Cl)[c]nn1 + [H] (hydrogen atom), 111.1
N-H: CC(=O)[N]c1cc(Cl)cnn1 + [H] (hydrogen atom), 105.2
C-H: [CH2]C(=O)Nc1cc(Cl)cnn1 + [H] (hydrogen atom), 98.0
C-Cl: CC(=O)Nc1c[c]cnn1 + [Cl] (chlorine atom), 94.9
C-C: [CH3] (methyl radical) + O=[C]Nc1cc(Cl)cnn1, 89.8
C-N: C[C]=O (acetyl radical) + [NH]c1cc(Cl)cnn1, 89.2

## Cc1cccc2c(CO)c(CCCC3CCCNC3)nnc12

C-H: Cc1[c]ccc2c(CO)c(CCCC3CCCNC3)nnc12 + [H] (hydrogen atom), 112.9
C-H: Cc1c[c]cc2c(CO)c(CCCC3CCCNC3)nnc12 + [H] (hydrogen atom), 112.5
C-H: Cc1cc[c]c2c(CO)c(CCCC3CCCNC3)nnc12 + [H] (hydrogen atom), 111.8
C-C: [CH3] (methyl radical) + OCc1c(CCCC2CCCNC2)nnc2[c]cccc12, 106.7
O-H: Cc1cccc2c(C[O])c(CCCC3CCCNC3)nnc12 + [H] (hydrogen atom), 105.9
C-C: Cc1cccc2c(CO)[c]nnc12 + [CH2]CCC1CCCNC1, 101.2
C-H: Cc1cccc2c(CO)c(CCCC3C[CH]CNC3)nnc12 + [H] (hydrogen atom), 100.3
C-H: Cc1cccc2c(CO)c(CCCC3[CH]CCNC3)nnc12 + [H] (hydrogen atom), 99.2
C-H: Cc1cccc2c(CO)c(CC[CH]C3CCCNC3)nnc12 + [H] (hydrogen atom), 98.6
C-H: Cc1cccc2c(CO)c(C[CH]CC3CCCNC3)nnc12 + [H] (hydrogen atom), 98.4
C-H: Cc1cccc2c(CO)c(CCC[C]3CCCNC3)nnc12 + [H] (hydrogen atom), 98.0
C-C: Cc1cccc2[c]c(CCCC3CCCNC3)nnc12 + [CH2]O, 96.0
N-H: Cc1cccc2c(CO)c(CCCC3CCC[N]C3)nnc12 + [H] (hydrogen atom), 94.8
C-H: Cc1cccc2c(CO)c(CCCC3[CH]NCCC3)nnc12 + [H] (hydrogen atom), 91.8
C-H: Cc1cccc2c(CO)c(CCCC3CC[CH]NC3)nnc12 + [H] (hydrogen atom), 91.8
C-C: [CH2]CCc1nnc2c(C)cccc2c1CO + [CH]1CCCNC1, 89.6
C-C: [CH2]Cc1nnc2c(C)cccc2c1CO + [CH2]C1CCCNC1, 89.4
C-H: Cc1cccc2c(CO)c([CH]CCC3CCCNC3)nnc12 + [H] (hydrogen atom), 88.3
C-H: [CH2]c1cccc2c(CO)c(CCCC3CCCNC3)nnc12 + [H] (hydrogen atom), 88.1
C-H: Cc1cccc2c([CH]O)c(CCCC3CCCNC3)nnc12 + [H] (hydrogen atom), 81.7
C-O: [CH2]c1c(CCCC2CCCNC2)nnc2c(C)cccc12 + [OH] (hydroxyl radical), 78.8
C-C: [CH2]c1nnc2c(C)cccc2c1CO + [CH2]CC1CCCNC1, 78.1

## COC(=O)CC(=O)C=CCC=O

C-H: COC(=O)CC(=O)C=[C]CC=O + [H] (hydrogen atom), 108.7
C-H: COC(=O)CC(=O)[C]=CCC=O + [H] (hydrogen atom), 107.4
C-O: C[O] (methoxy radical) + O=[C]CC(=O)C=CCC=O, 100.7
C-H: [CH2]OC(=O)CC(=O)C=CCC=O + [H] (hydrogen atom), 100.6
C-C: COC(=O)C[C]=O + [CH]=CCC=O, 98.0
C-C: [CH]=CC(=O)CC(=O)OC + [CH2]C=O, 94.4
C-H: COC(=O)[CH]C(=O)C=CCC=O + [H] (hydrogen atom), 93.7
C-H: COC(=O)CC(=O)C=CC[C]=O + [H] (hydrogen atom), 89.6
C-O: [CH3] (methyl radical) + [O]C(=O)CC(=O)C=CCC=O, 89.0
C-C: CO[C]=O + [CH2]C(=O)C=CCC=O, 87.1
C-H: COC(=O)CC(=O)C=C[CH]C=O + [H] (hydrogen atom), 81.1
C-C: [CH2]C(=O)OC + O=[C]C=CCC=O, 79.1
C-C: [CH2]C=CC(=O)CC(=O)OC + [CH]=O (formyl radical), 66.2

## CC(=O)NCC(N)(C#N)CC#N

C-C: [CH2]C(N)(C#N)CNC(C)=O + [C]#N, 120.9
N-H: CC(=O)[N]CC(N)(C#N)CC#N + [H] (hydrogen atom), 109.9
C-C: CC(=O)NC[C](N)CC#N + [C]#N, 108.2
N-H: CC(=O)NCC([NH])(C#N)CC#N + [H] (hydrogen atom), 103.7
C-N: CC([NH])=O + [CH2]C(N)(C#N)CC#N, 98.6
C-H: [CH2]C(=O)NCC(N)(C#N)CC#N + [H] (hydrogen atom), 97.9
C-N: C[C]=O (acetyl radical) + N#CCC(N)(C#N)C[NH], 97.0
C-H: CC(=O)N[CH]C(N)(C#N)CC#N + [H] (hydrogen atom), 94.7
C-H: CC(=O)NCC(N)(C#N)[CH]C#N + [H] (hydrogen atom), 94.4
C-C: [CH3] (methyl radical) + N#CCC(N)(C#N)CN[C]=O, 90.0
C-N: CC(=O)NC[C](C#N)CC#N + [NH2] (amino radical), 79.9
C-C: [CH2]NC(C)=O + N#CC[C](N)C#N, 69.2
C-C: CC(=O)NC[C](N)C#N + [CH2]C#N, 63.2

## C(=CC1CCCC(Cn2cnnn2)C1)C1CCCCC1

C-H: [c]1nnnn1CC1CCCC(C=CC2CCCCC2)C1 + [H] (hydrogen atom), 120.9
C-H: [C](=CC1CCCC(Cn2cnnn2)C1)C1CCCCC1 + [H] (hydrogen atom), 109.9
C-H: [C](=CC1CCCCC1)C1CCCC(Cn2cnnn2)C1 + [H] (hydrogen atom), 109.9
C-H: [CH]1C(C=CC2CCCCC2)CCCC1Cn1cnnn1 + [H] (hydrogen atom), 103.5
C-H: [CH]1CCC(Cn2cnnn2)CC1C=CC1CCCCC1 + [H] (hydrogen atom), 103.2
C-H: [CH]1CCCCC1C=CC1CCCC(Cn2cnnn2)C1 + [H] (hydrogen atom), 101.2
C-N: [CH2]C1CCCC(C=CC2CCCCC2)C1 + C1=NN=N[N]1, 100.9
C-H: [CH]1CCC(C=CC2CCCC(Cn3cnnn3)C2)CC1 + [H] (hydrogen atom), 100.5
C-C: [CH]=CC1CCCC(Cn2cnnn2)C1 + [CH]1CCCCC1, 100.4
C-C: [CH]=CC1CCCCC1 + [CH]1CCCC(Cn2cnnn2)C1, 100.4
C-H: [CH]1CCC(C=CC2CCCCC2)CC1Cn1cnnn1 + [H] (hydrogen atom), 99.9
C-H: [CH]1CC(C=CC2CCCCC2)CC(Cn2cnnn2)C1 + [H] (hydrogen atom), 99.6
C-H: [CH]1CCCC(C=CC2CCCC(Cn3cnnn3)C2)C1 + [H] (hydrogen atom), 98.8
C-H: C(=CC1CCC[C](Cn2cnnn2)C1)C1CCCCC1 + [H] (hydrogen atom), 97.5
C-H: [CH](C1CCCC(C=CC2CCCCC2)C1)n1cnnn1 + [H] (hydrogen atom), 96.7
C-C: [CH]1CCCC(C=CC2CCCCC2)C1 + [CH2]n1cnnn1, 92.0
C-H: C(=CC1CCCC(Cn2cnnn2)C1)[C]1CCCCC1 + [H] (hydrogen atom), 85.5

## N#Cc1ccc2ccc([N+](=O)[O-])nc2c1

C-C: [C]#N + O=[N+]([O-])c1ccc2cc[c]cc2n1, 131.9
C-H: N#Cc1[c]c2nc([N+](=O)[O-])ccc2cc1 + [H] (hydrogen atom), 117.5
C-H: N#Cc1ccc2c[c]c([N+](=O)[O-])nc2c1 + [H] (hydrogen atom), 115.7
C-H: N#Cc1[c]cc2ccc([N+](=O)[O-])nc2c1 + [H] (hydrogen atom), 115.2
C-H: N#Cc1c[c]c2ccc([N+](=O)[O-])nc2c1 + [H] (hydrogen atom), 114.0
C-H: N#Cc1ccc2[c]cc([N+](=O)[O-])nc2c1 + [H] (hydrogen atom), 113.8
C-N: N#Cc1ccc2cc[c]nc2c1 + O=[N+][O-], 64.5

## COc1ccc(N(C#N)c2cccc3cccnc23)cn1

C-H: COc1ccc(N(C#N)c2[c]ccc3cccnc23)cn1 + [H] (hydrogen atom), 114.8
C-H: COc1[c]cc(N(C#N)c2cccc3cccnc23)cn1 + [H] (hydrogen atom), 114.6
C-H: COc1c[c]c(N(C#N)c2cccc3cccnc23)cn1 + [H] (hydrogen atom), 113.7
C-H: COc1ccc(N(C#N)c2cccc3c[c]cnc23)cn1 + [H] (hydrogen atom), 113.6
C-H: COc1ccc(N(C#N)c2cc[c]c3cccnc23)cn1 + [H] (hydrogen atom), 113.5
C-H: COc1ccc(N(C#N)c2c[c]cc3cccnc23)cn1 + [H] (hydrogen atom), 113.4
C-H: COc1ccc(N(C#N)c2cccc3[c]ccnc23)cn1 + [H] (hydrogen atom), 112.6
C-H: COc1ccc(N(C#N)c2cccc3cccnc23)[c]n1 + [H] (hydrogen atom), 108.0
C-H: COc1ccc(N(C#N)c2cccc3cc[c]nc23)cn1 + [H] (hydrogen atom), 106.6
C-O: C[O] (methoxy radical) + N#CN(c1cc[c]nc1)c1cccc2cccnc12, 104.4
C-H: [CH2]Oc1ccc(N(C#N)c2cccc3cccnc23)cn1 + [H] (hydrogen atom), 98.3
C-N: COc1ccc([N]c2cccc3cccnc23)cn1 + [C]#N, 93.9
C-N: COc1cc[c]cn1 + N#C[N]c1cccc2cccnc12, 81.2
C-N: COc1ccc([N]C#N)cn1 + [c]1cccc2cccnc12, 79.2
C-O: [CH3] (methyl radical) + N#CN(c1ccc([O])nc1)c1cccc2cccnc12, 68.2